# Computed conformers (isolated molecules, atoms numbered as in the SMILES, hydrogens last, ±0.1 kcal/mol)

## CS[C@]1([C@H](O)[C@@]2(O)CCCCSC[C@@H]2C(C)=O)SCC[C@@H]1[N+](=O)[O-]

{"conformer": "1", "shape": "C1-S2-C3-C4 -58°; S2-C3-C4-O5 70°; C3-C4-O5-H29 68°; C3-C4-C6-O7 -21°; C4-C6-O7-H30 72°; hydrogen bond O5-H···O24 1.96 Å", "energy_above_the_lowest_kcal_per_mol": 0.00}
{"conformer": "2", "shape": "C1-S2-C3-C4 163°; S2-C3-C4-O5 -174°; C3-C4-O5-H29 71°; C3-C4-C6-O7 -39°; C4-C6-O7-H30 75°; hydrogen bond O7-H···O23 2.01 Å", "energy_above_the_lowest_kcal_per_mol": 0.60}
{"conformer": "3", "shape": "C1-S2-C3-C4 -36°; S2-C3-C4-O5 -56°; C3-C4-O5-H29 -180°; C3-C4-C6-O7 -179°; C4-C6-O7-H30 -153°; hydrogen bond O5-H···O7 2.00 Å; hydrogen bond O7-H···O17 1.75 Å", "energy_above_the_lowest_kcal_per_mol": 0.68}
{"conformer": "4", "shape": "C1-S2-C3-C4 -70°; S2-C3-C4-O5 -144°; C3-C4-O5-H29 47°; C3-C4-C6-O7 -33°; C4-C6-O7-H30 -75°; hydrogen bond O7-H···O17 1.94 Å", "energy_above_the_lowest_kcal_per_mol": 1.85}
{"conformer": "5", "shape": "C1-S2-C3-C4 -51°; S2-C3-C4-O5 -52°; C3-C4-O5-H29 39°; C3-C4-C6-O7 -161°; C4-C6-O7-H30 -98°; hydrogen bond O7-H···O17 1.80 Å", "energy_above_the_lowest_kcal_per_mol": 3.49}

## C=CC/C=C/C=C\c1ccccc1

{"conformer": "1", "shape": "C1-C2-C3-C4 -115°; C2-C3-C4-C5 -115°; C4-C5-C6-C7 177°; C6-C7-C8-C9 141°", "energy_above_the_lowest_kcal_per_mol": 0.00}
{"conformer": "2", "shape": "C1-C2-C3-C4 116°; C2-C3-C4-C5 118°; C4-C5-C6-C7 176°; C6-C7-C8-C9 -41°", "energy_above_the_lowest_kcal_per_mol": 0.01}
{"conformer": "3", "shape": "C1-C2-C3-C4 -117°; C2-C3-C4-C5 7°; C4-C5-C6-C7 -176°; C6-C7-C8-C9 -142°", "energy_above_the_lowest_kcal_per_mol": 0.04}
{"conformer": "4", "shape": "C1-C2-C3-C4 -10°; C2-C3-C4-C5 118°; C4-C5-C6-C7 176°; C6-C7-C8-C9 142°", "energy_above_the_lowest_kcal_per_mol": 0.10}
{"conformer": "5", "shape": "C1-C2-C3-C4 -10°; C2-C3-C4-C5 115°; C4-C5-C6-C7 -176°; C6-C7-C8-C9 -141°", "energy_above_the_lowest_kcal_per_mol": 0.17}

## C=CC/C=C\C=C\c1ccccc1

{"conformer": "1", "shape": "C1-C2-C3-C4 -11°; C2-C3-C4-C5 99°; C4-C5-C6-C7 179°; C6-C7-C8-C9 173°", "energy_above_the_lowest_kcal_per_mol": 0.00}
{"conformer": "2", "shape": "C1-C2-C3-C4 -119°; C2-C3-C4-C5 -118°; C4-C5-C6-C7 -179°; C6-C7-C8-C9 -171°", "energy_above_the_lowest_kcal_per_mol": 0.07}
{"conformer": "3", "shape": "C1-C2-C3-C4 121°; C2-C3-C4-C5 -119°; C4-C5-C6-C7 -180°; C6-C7-C8-C9 -174°", "energy_above_the_lowest_kcal_per_mol": 0.49}
{"conformer": "4", "shape": "C1-C2-C3-C4 125°; C2-C3-C4-C5 -84°; C4-C5-C6-C7 -179°; C6-C7-C8-C9 -168°", "energy_above_the_lowest_kcal_per_mol": 0.50}
{"conformer": "5", "shape": "C1-C2-C3-C4 -122°; C2-C3-C4-C5 106°; C4-C5-C6-C7 180°; C6-C7-C8-C9 -6°", "energy_above_the_lowest_kcal_per_mol": 0.50}